## Calculated bonds broken and formed (isolated molecules, 298.15 K, bond dissociation enthalpies in kJ/mol, machine-learned potential, ±2 kJ/mol)

N#CN1CCN(O)CC1 + ClCl (chlorine) → Cl (hydrogen chloride) + N#CN1CCN(O)C(Cl)C1; broken H-C in N#CN1CCN(O)CC1 404.5, Cl-Cl in ClCl (chlorine) 242.0; formed H-Cl in Cl (hydrogen chloride) 431.1, C-Cl in N#CN1CCN(O)C(Cl)C1 346.5; ΔH 646.5 - 777.6 = -131.1 kJ/mol